## Tautomers (computed, gas phase, 298.15 K, from a machine-learned potential, ±0.02 eV)

| tautomer A | tautomer B | ΔH (A to B) (eV) | ΔG (A to B) (eV) |
| --- | --- | --- | --- |
| OC(C=CC(O)c1ccncc1)=C1CO1 | O=C(C=CC(O)c1ccncc1)C1CO1 | -0.841 | -0.801 |
| OCC=CC(O)=CF | O=C(C=CCO)CF | -0.320 | -0.345 |
| OCC=CC(O)=Cc1ccccc1 | O=C(C=CCO)Cc1ccccc1 | -0.238 | -0.254 |